## Bond lengths and angles of CC(=O)O[C@H](N)C(=O)NCc1ccc(Cl)cc1 (computed, gas phase, atoms numbered as in the SMILES, hydrogens last)

bond: length (Å)
- C1-C2: 1.494
- C2=O3: 1.209
- C2-O4: 1.344
- O4-C5: 1.441
- C5-N6: 1.427
- C5-C7: 1.539
- C7=O8: 1.216
- C7-N9: 1.348
- N9-C10: 1.446
- C10-C11: 1.510
- C11:C12: 1.392
- C12:C13: 1.391
- C13:C14: 1.387
- C14-Cl15: 1.733
- C14:C16: 1.389
- C16:C17: 1.389
- C17:C11: 1.395

angle: value (degrees)
- C1-C2-O3: 125.4
- C1-C2-O4: 111.6
- O3-C2-O4: 123.1
- C2-O4-C5: 115.1
- O4-C5-N6: 115.7
- O4-C5-C7: 108.4
- N6-C5-C7: 112.7
- C5-C7-O8: 121.0
- C5-C7-N9: 114.0
- O8-C7-N9: 124.9
- C7-N9-C10: 121.6
- N9-C10-C11: 113.2
- C10-C11-C12: 120.2
- C10-C11-C17: 120.7